Conformers, computed (gas phase, atoms numbered as in the SMILES, hydrogens last, machine-learned potential, ±0.1 kcal/mol)

**CSc1nc2cc(C(C)(C)C(=O)c3cccnc3)ccc2s1**

conformer,shape,energy above the lowest (kcal/mol)
1,C1-S2-C3-N4 2°; C6-C7-C8-C9 -104°; C7-C8-C11-O12 117°; C8-C11-C13-C14 -164°,0.00
2,C1-S2-C3-N4 1°; C6-C7-C8-C9 -105°; C7-C8-C11-O12 116°; C8-C11-C13-C14 25°,0.15
3,C1-S2-C3-N4 0°; C6-C7-C8-C9 164°; C7-C8-C11-O12 -119°; C8-C11-C13-C14 166°,0.29
4,C1-S2-C3-N4 -1°; C6-C7-C8-C9 -72°; C7-C8-C11-O12 -115°; C8-C11-C13-C14 -26°,0.57

**CSc1nc[nH]c1P(C)C**

conformer,shape,energy above the lowest (kcal/mol)
1,C1-S2-C3-N4 0°; N6-C7-P8-C9 129°,0.00
2,C1-S2-C3-N4 -22°; N6-C7-P8-C9 126°,0.02
3,C1-S2-C3-N4 1°; N6-C7-P8-C9 -51°,1.88
4,C1-S2-C3-N4 -45°; N6-C7-P8-C9 -93°,2.17

**CSc1nc[nH]c1S(=O)(=O)c1ccnc2cncnc12**

conformer,shape,energy above the lowest (kcal/mol)
1,C1-S2-C3-N4 6°; N6-C7-S8-O9 166°; C7-S8-C11-C12 -117°; hydrogen bond N6-H···N19 2.29 Å,0.00
2,C1-S2-C3-N4 7°; N6-C7-S8-O9 165°; C7-S8-C11-C12 -116°,0.00
3,C1-S2-C3-N4 8°; N6-C7-S8-O9 161°; C7-S8-C11-C12 -117°,0.02

**CSc1ncc(C(=O)NC(=O)Nc2cnccn2)c(P(C)C)n1**

conformer,shape,energy above the lowest (kcal/mol)
1,C1-S2-C3-N4 -1°; C5-C6-C7-O8 -29°; C6-C7-N9-C10 178°; C7-N9-C10-O11 -177°; N9-C10-N12-C13 -180°; hydrogen bond N12-H···O8 1.86 Å,0.00
2,C1-S2-C3-N4 179°; C5-C6-C7-O8 -30°; C6-C7-N9-C10 177°; C7-N9-C10-O11 -177°; N9-C10-N12-C13 -180°; hydrogen bond N12-H···O8 1.86 Å,0.35
3,C1-S2-C3-N4 -180°; C5-C6-C7-O8 144°; C6-C7-N9-C10 177°; C7-N9-C10-O11 179°; N9-C10-N12-C13 -180°; hydrogen bond N12-H···O8 1.88 Å,1.86
4,C1-S2-C3-N4 -180°; C5-C6-C7-O8 -31°; C6-C7-N9-C10 178°; C7-N9-C10-O11 178°; N9-C10-N12-C13 179°; hydrogen bond N12-H···O8 1.82 Å,5.78

**CSc1ncc(C(=O)N[C@H]2C[C@H]2NS(=O)(=O)[C@@H]2CCOCO2)nn1**

conformer,shape,energy above the lowest (kcal/mol)
1,C1-S2-C3-N4 -1°; C5-C6-C7-O8 -2°; C6-C7-N9-C10 -179°; C7-N9-C10-C11 -132°; C11-C12-N13-S14 -84°; S14 on C17 axial; hydrogen bond N13-H···O8 2.21 Å,0.00
2,C1-S2-C3-N4 -179°; C5-C6-C7-O8 -1°; C6-C7-N9-C10 178°; C7-N9-C10-C11 66°; C11-C12-N13-S14 152°; S14 on C17 equatorial; hydrogen bond N9-H···O16 2.12 Å,0.17
3,C1-S2-C3-N4 0°; C5-C6-C7-O8 2°; C6-C7-N9-C10 -177°; C7-N9-C10-C11 -131°; C11-C12-N13-S14 -67°; S14 on C17 axial; hydrogen bond N13-H···O8 2.19 Å,1.98
4,C1-S2-C3-N4 0°; C5-C6-C7-O8 -2°; C6-C7-N9-C10 178°; C7-N9-C10-C11 166°; C11-C12-N13-S14 -53°; hydrogen bond N9-H···O22 2.25 Å,4.03
5,C1-S2-C3-N4 0°; C5-C6-C7-O8 -1°; C6-C7-N9-C10 178°; C7-N9-C10-C11 -129°; C11-C12-N13-S14 -75°; hydrogen bond N13-H···O8 2.30 Å,4.30

**CSc1ncc(C(=O)N[C@H]2C[C@@H]2NS(=O)(=O)[C@@H]2CCOCO2)nn1**

conformer,shape,energy above the lowest (kcal/mol)
1,C1-S2-C3-N4 0°; C5-C6-C7-O8 1°; C6-C7-N9-C10 -178°; C7-N9-C10-C11 -138°; C11-C12-N13-S14 73°,0.00
2,C1-S2-C3-N4 -1°; C5-C6-C7-O8 1°; C6-C7-N9-C10 -177°; C7-N9-C10-C11 -141°; C11-C12-N13-S14 79°,0.94
3,C1-S2-C3-N4 179°; C5-C6-C7-O8 2°; C6-C7-N9-C10 -179°; C7-N9-C10-C11 -136°; C11-C12-N13-S14 75°,1.60
4,C1-S2-C3-N4 0°; C5-C6-C7-O8 0°; C6-C7-N9-C10 176°; C7-N9-C10-C11 60°; C11-C12-N13-S14 -138°; S14 on C17 equatorial,2.88
5,C1-S2-C3-N4 -1°; C5-C6-C7-O8 -1°; C6-C7-N9-C10 180°; C7-N9-C10-C11 -38°; C11-C12-N13-S14 -156°,3.30